Computed conformers of CC(=O)Nc1ccccc1C1CC1 (isolated molecules, atoms numbered as in the SMILES, hydrogens last, ±0.1 kcal/mol)

| conformer | shape | relative energy (kcal/mol) |
| --- | --- | --- |
| 1 | C1-C2-N4-C5 -177°; C2-N4-C5-C6 -9°; C9-C10-C11-C12 -38° | 0.00 |
| 2 | C1-C2-N4-C5 3°; C2-N4-C5-C6 -47°; C9-C10-C11-C12 -100° | 2.38 |
| 3 | C1-C2-N4-C5 -180°; C2-N4-C5-C6 -125°; C9-C10-C11-C12 -43° | 2.58 |
| 4 | C1-C2-N4-C5 -2°; C2-N4-C5-C6 105°; C9-C10-C11-C12 30° | 2.89 |
| 5 | C1-C2-N4-C5 169°; C2-N4-C5-C6 -114°; C9-C10-C11-C12 41° | 3.45 |